## Deprotonation enthalpy by substituent (calculated, gas phase, 298.15 K, ±0.6 kcal/mol)

| substituent | molecule | product | deprotonation enthalpy (kcal/mol) |
| --- | --- | --- | --- |
| 4-nitrophenyl | N#CCC(N)(O)c1ccc([N+](=O)[O-])cc1 | N#C[CH-]C(N)(O)c1ccc([N+](=O)[O-])cc1 | 351.2 |
| 2-oxopropyl | CC(=O)CC(N)(O)CC#N | CC(=O)CC(N)(O)[CH-]C#N | 361.7 |
| isopropenyl | C=C(C)C(N)(O)CC#N | C=C(C)C(N)(O)[CH-]C#N | 361.9 |
| acetamido | CC(=O)NC(N)(O)CC#N | CC(=O)NC(N)(O)[CH-]C#N | 362.0 |
| H | N#CCC(N)O | N#C[CH-]C(N)O | 364.2 |
| methyl | CC(N)(O)CC#N | CC(N)(O)[CH-]C#N | 365.3 |